Isomers of C16H12FN (calculated, isolated molecules, 298.15 K, ±3 kJ/mol):

| isomer | enthalpy above the lowest of these (kJ/mol) |
| --- | --- |
| N#Cc1ccc([C@@H]2C[C@H]2c2ccc(F)cc2)cc1 | 136.2 |
| N#Cc1ccc(/C=C/Cc2ccc(F)cc2)cc1 | 107.8 |
| C/C(=C/c1ccc(C#N)cc1)c1ccc(F)cc1 | 97.3 |
| Fc1ccc(-c2ccc(-c3ccccc3)[nH]2)cc1 | 36.1 |
| Fc1ccc2ccc(Cc3ccccc3)nc2c1 | 17.0 |
| Fc1ccc2ccc(Cc3ccccc3)cc2n1 | 0.0 |